Conformers, computed (isolated molecules, atoms numbered as in the SMILES, hydrogens last, from a machine-learned potential, ±0.1 kcal/mol):

**CSCC(=O)N=[N+]=[N-]**

conformer: shape | energy above the lowest (kcal/mol)
1: C1-S2-C3-C4 70°; S2-C3-C4-O5 -90°; C3-C4-N6-N7 -176° | 0.00
2: C1-S2-C3-C4 -86°; S2-C3-C4-O5 -102°; C3-C4-N6-N7 -177° | 1.10
3: C1-S2-C3-C4 70°; S2-C3-C4-O5 -14°; C3-C4-N6-N7 178° | 1.39
4: C1-S2-C3-C4 176°; S2-C3-C4-O5 -113°; C3-C4-N6-N7 -178° | 3.02

**C[Si](C)(C)CC(=O)N=[N+]=[N-]**

1: C1-Si2-C5-C6 -68°; Si2-C5-C6-O7 82°; C5-C6-N8-N9 176° | 0.00
2: C1-Si2-C5-C6 -177°; Si2-C5-C6-O7 -83°; C5-C6-N8-N9 -177° | 0.00

**[N-]=[N+]=NC(=O)CC(=O)O**

1: N2-N3-C4-O5 -5°; N3-C4-C6-C7 -81°; C4-C6-C7-O8 -4°; C6-C7-O9-H12 179° | 0.00
2: N2-N3-C4-O5 0°; N3-C4-C6-C7 180°; C4-C6-C7-O8 -180°; C6-C7-O9-H12 0°; hydrogen bond O9-H···O5 1.76 Å | 0.22
3: N2-N3-C4-O5 0°; N3-C4-C6-C7 -176°; C4-C6-C7-O8 -101°; C6-C7-O9-H12 -177° | 0.27
4: N2-N3-C4-O5 3°; N3-C4-C6-C7 60°; C4-C6-C7-O8 -138°; C6-C7-O9-H12 179° | 0.44

**[N-]=[N+]=NC(=O)CC1CC1**

1: N2-N3-C4-O5 0°; N3-C4-C6-C7 -172°; C4-C6-C7-C8 156° | 0.00
2: N2-N3-C4-O5 -1°; N3-C4-C6-C7 -68°; C4-C6-C7-C8 -78° | 0.06
3: N2-N3-C4-O5 -2°; N3-C4-C6-C7 -91°; C4-C6-C7-C8 153° | 0.23
4: N2-N3-C4-O5 -1°; N3-C4-C6-C7 -101°; C4-C6-C7-C8 32° | 1.29